**Bond dissociation enthalpy by substituent, computed (gas phase, 298.15 K, from a machine-learned potential, ±3 kJ/mol)**

substituent: molecule, product, bond dissociation enthalpy (kJ/mol)
- tert-butyl: Cc1cccc(S(=O)(=O)NCC(C)(C)C)c1, Cc1cccc(S(=O)(=O)[N]CC(C)(C)C)c1 + [H], 419.2
- ethyl: CCCNS(=O)(=O)c1cccc(C)c1, CCC[N]S(=O)(=O)c1cccc(C)c1 + [H], 420.6
- H: CNS(=O)(=O)c1cccc(C)c1, C[N]S(=O)(=O)c1cccc(C)c1 + [H], 421.7
- methyl: CCNS(=O)(=O)c1cccc(C)c1, CC[N]S(=O)(=O)c1cccc(C)c1 + [H], 421.8
- hydroxymethyl: Cc1cccc(S(=O)(=O)NCCO)c1, Cc1cccc(S(=O)(=O)[N]CCO)c1 + [H], 423.3
- cyclopropyl: Cc1cccc(S(=O)(=O)NCC2CC2)c1, Cc1cccc(S(=O)(=O)[N]CC2CC2)c1 + [H], 424.8
- vinyl: C=CCNS(=O)(=O)c1cccc(C)c1, C=CC[N]S(=O)(=O)c1cccc(C)c1 + [H], 424.9
- trifluoromethyl: Cc1cccc(S(=O)(=O)NCC(F)(F)F)c1, Cc1cccc(S(=O)(=O)[N]CC(F)(F)F)c1 + [H], 425.9
- carbamoyl: Cc1cccc(S(=O)(=O)NCC(N)=O)c1, Cc1cccc(S(=O)(=O)[N]CC(N)=O)c1 + [H], 426.0
- amino: Cc1cccc(S(=O)(=O)NCN)c1, Cc1cccc(S(=O)(=O)[N]CN)c1 + [H], 426.5
- isopropyl: Cc1cccc(S(=O)(=O)NCC(C)C)c1, Cc1cccc(S(=O)(=O)[N]CC(C)C)c1 + [H], 427.9
- ethynyl: C#CCNS(=O)(=O)c1cccc(C)c1, C#CC[N]S(=O)(=O)c1cccc(C)c1 + [H], 429.1
- mercapto: Cc1cccc(S(=O)(=O)NCS)c1, Cc1cccc(S(=O)(=O)[N]CS)c1 + [H], 429.5
- dimethylamino: Cc1cccc(S(=O)(=O)NCN(C)C)c1, Cc1cccc(S(=O)(=O)[N]CN(C)C)c1 + [H], 429.8
- methylthio: CSCNS(=O)(=O)c1cccc(C)c1, CSC[N]S(=O)(=O)c1cccc(C)c1 + [H], 429.9
- phenyl: Cc1cccc(S(=O)(=O)NCc2ccccc2)c1, Cc1cccc(S(=O)(=O)[N]Cc2ccccc2)c1 + [H], 430.7
- cyano: Cc1cccc(S(=O)(=O)NCC#N)c1, Cc1cccc(S(=O)(=O)[N]CC#N)c1 + [H], 431.6
- methoxy: COCNS(=O)(=O)c1cccc(C)c1, COC[N]S(=O)(=O)c1cccc(C)c1 + [H], 432.1
- aminomethyl: Cc1cccc(S(=O)(=O)NCCN)c1, Cc1cccc(S(=O)(=O)[N]CCN)c1 + [H], 433.2
- methylsulfonyl: Cc1cccc(S(=O)(=O)NCS(C)(=O)=O)c1, Cc1cccc(S(=O)(=O)[N]CS(C)(=O)=O)c1 + [H], 434.9
- acetyl: CC(=O)CNS(=O)(=O)c1cccc(C)c1, CC(=O)C[N]S(=O)(=O)c1cccc(C)c1 + [H], 436.3
- formyl: Cc1cccc(S(=O)(=O)NCC=O)c1, Cc1cccc(S(=O)(=O)[N]CC=O)c1 + [H], 438.0
- chloro: Cc1cccc(S(=O)(=O)NCCl)c1, Cc1cccc(S(=O)(=O)[N]CCl)c1 + [H], 439.3
- fluoro: Cc1cccc(S(=O)(=O)NCF)c1, Cc1cccc(S(=O)(=O)[N]CF)c1 + [H], 439.4
- hydroxy: Cc1cccc(S(=O)(=O)NCO)c1, Cc1cccc(S(=O)(=O)[N]CO)c1 + [H], 439.8
- methoxycarbonyl: COC(=O)CNS(=O)(=O)c1cccc(C)c1, COC(=O)C[N]S(=O)(=O)c1cccc(C)c1 + [H], 440.8
- acetamido: CC(=O)NCNS(=O)(=O)c1cccc(C)c1, CC(=O)NC[N]S(=O)(=O)c1cccc(C)c1 + [H], 440.8
- bromo: Cc1cccc(S(=O)(=O)NCBr)c1, Cc1cccc(S(=O)(=O)[N]CBr)c1 + [H], 441.3
- carboxy: Cc1cccc(S(=O)(=O)NCC(=O)O)c1, Cc1cccc(S(=O)(=O)[N]CC(=O)O)c1 + [H], 443.4
- nitro: Cc1cccc(S(=O)(=O)NC[N+](=O)[O-])c1, Cc1cccc(S(=O)(=O)[N]C[N+](=O)[O-])c1 + [H], 449.0
- acetoxy: CC(=O)OCNS(=O)(=O)c1cccc(C)c1, CC(=O)OC[N]S(=O)(=O)c1cccc(C)c1 + [H], 449.8

- silyl: C=C(C)c1ccc([SiH3])[nH]1, C=C(C)c1c[c]c([SiH3])[nH]1 + [H], 496.8
- benzyl: C=C(C)c1ccc(Cc2ccccc2)[nH]1, C=C(C)c1c[c]c(Cc2ccccc2)[nH]1 + [H], 499.5
- H: C=C(C)c1ccc[nH]1, C=C(C)c1c[c]c[nH]1 + [H], 499.8
- amino: C=C(C)c1ccc(N)[nH]1, C=C(C)c1c[c]c(N)[nH]1 + [H], 500.7
- bromo: C=C(C)c1ccc(Br)[nH]1, C=C(C)c1c[c]c(Br)[nH]1 + [H], 504.9
- phenoxy: C=C(C)c1ccc(Oc2ccccc2)[nH]1, C=C(C)c1c[c]c(Oc2ccccc2)[nH]1 + [H], 505.4

- nitro: O=[N+]([O-])c1cccc(S(=O)(=O)NCC(F)(F)F)c1, O=[N+]([O-])c1c[c]ccc1 + O=[S](=O)NCC(F)(F)F, 350.8
- cyano: N#Cc1cccc(S(=O)(=O)NCC(F)(F)F)c1, N#Cc1c[c]ccc1 + O=[S](=O)NCC(F)(F)F, 351.1
- bromo: O=S(=O)(NCC(F)(F)F)c1cccc(Br)c1, O=[S](=O)NCC(F)(F)F + Brc1c[c]ccc1, 352.8
- chloro: O=S(=O)(NCC(F)(F)F)c1cccc(Cl)c1, O=[S](=O)NCC(F)(F)F + Clc1c[c]ccc1, 352.9
- formyl: O=Cc1cccc(S(=O)(=O)NCC(F)(F)F)c1, O=Cc1c[c]ccc1 + O=[S](=O)NCC(F)(F)F, 352.9
- fluoro: O=S(=O)(NCC(F)(F)F)c1cccc(F)c1, O=[S](=O)NCC(F)(F)F + Fc1c[c]ccc1, 353.1
- carboxy: O=C(O)c1cccc(S(=O)(=O)NCC(F)(F)F)c1, O=C(O)c1c[c]ccc1 + O=[S](=O)NCC(F)(F)F, 354.2
- ethynyl: C#Cc1cccc(S(=O)(=O)NCC(F)(F)F)c1, C#Cc1c[c]ccc1 + O=[S](=O)NCC(F)(F)F, 354.6
- acetyl: CC(=O)c1cccc(S(=O)(=O)NCC(F)(F)F)c1, CC(=O)c1c[c]ccc1 + O=[S](=O)NCC(F)(F)F, 354.8
- cyclopropyl: O=S(=O)(NCC(F)(F)F)c1cccc(C2CC2)c1, O=[S](=O)NCC(F)(F)F + [c]1cccc(C2CC2)c1, 354.9
- mercapto: O=S(=O)(NCC(F)(F)F)c1cccc(S)c1, O=[S](=O)NCC(F)(F)F + Sc1c[c]ccc1, 355.1
- methylthio: CSc1cccc(S(=O)(=O)NCC(F)(F)F)c1, CSc1c[c]ccc1 + O=[S](=O)NCC(F)(F)F, 356.3
- H: O=S(=O)(NCC(F)(F)F)c1ccccc1, O=[S](=O)NCC(F)(F)F + [c]1ccccc1, 356.3
- carbamoyl: NC(=O)c1cccc(S(=O)(=O)NCC(F)(F)F)c1, NC(=O)c1c[c]ccc1 + O=[S](=O)NCC(F)(F)F, 356.3
- vinyl: C=Cc1cccc(S(=O)(=O)NCC(F)(F)F)c1, C=Cc1c[c]ccc1 + O=[S](=O)NCC(F)(F)F, 356.4
- hydroxy: O=S(=O)(NCC(F)(F)F)c1cccc(O)c1, O=[S](=O)NCC(F)(F)F + Oc1c[c]ccc1, 356.5
- hydroxymethyl: O=S(=O)(NCC(F)(F)F)c1cccc(CO)c1, O=[S](=O)NCC(F)(F)F + OCc1c[c]ccc1, 356.7
- methoxy: COc1cccc(S(=O)(=O)NCC(F)(F)F)c1, COc1c[c]ccc1 + O=[S](=O)NCC(F)(F)F, 357.5
- methyl: Cc1cccc(S(=O)(=O)NCC(F)(F)F)c1, Cc1c[c]ccc1 + O=[S](=O)NCC(F)(F)F, 357.6
- aminomethyl: NCc1cccc(S(=O)(=O)NCC(F)(F)F)c1, NCc1c[c]ccc1 + O=[S](=O)NCC(F)(F)F, 357.8
- ethyl: CCc1cccc(S(=O)(=O)NCC(F)(F)F)c1, CCc1c[c]ccc1 + O=[S](=O)NCC(F)(F)F, 357.9
- isopropyl: CC(C)c1cccc(S(=O)(=O)NCC(F)(F)F)c1, CC(C)c1c[c]ccc1 + O=[S](=O)NCC(F)(F)F, 358.0
- amino: Nc1cccc(S(=O)(=O)NCC(F)(F)F)c1, Nc1c[c]ccc1 + O=[S](=O)NCC(F)(F)F, 358.6
- dimethylamino: CN(C)c1cccc(S(=O)(=O)NCC(F)(F)F)c1, CN(C)c1c[c]ccc1 + O=[S](=O)NCC(F)(F)F, 360.3